Enthalpies of homolysis of CN(C)c1cocc1N(C)C (calculated, gas phase, 298.15 K, ±2 kJ/mol):

bond  radicals formed                              enthalpy of homolysis (kJ/mol)
C-N   [CH3] (methyl radical) + C[N]c1cocc1N(C)C    285.6
C-N   C[N]C + CN(C)c1[c]coc1                       420.2
C-H   [CH2]N(C)c1cocc1N(C)C + [H] (hydrogen atom)  387.4
C-H   CN(C)c1[c]occ1N(C)C + [H] (hydrogen atom)    497.0